**Conformers (computed, isolated molecules, atoms numbered as in the SMILES, hydrogens last, from a machine-learned potential, ±0.1 kcal/mol)**

**c1cc(C[C@@H]2CC[C@@H]3CCCCC[C@@H]3C2)c2cnccc2c1**

{"conformer": "1", "shape": "C2-C3-C4-C5 -103°; C3-C4-C5-C6 -175°; C4 on C5 equatorial; C9 on C8 axial; C13 on C14 equatorial", "energy_above_the_lowest_kcal_per_mol": 0.00}
{"conformer": "2", "shape": "C2-C3-C4-C5 102°; C3-C4-C5-C6 -66°; C4 on C5 equatorial; C9 on C8 axial; C13 on C14 equatorial", "energy_above_the_lowest_kcal_per_mol": 0.06}
{"conformer": "3", "shape": "C2-C3-C4-C5 80°; C3-C4-C5-C6 -173°; C4 on C5 equatorial; C9 on C8 axial; C13 on C14 equatorial", "energy_above_the_lowest_kcal_per_mol": 0.80}
{"conformer": "4", "shape": "C2-C3-C4-C5 -82°; C3-C4-C5-C6 -66°; C4 on C5 equatorial; C9 on C8 axial; C13 on C14 equatorial", "energy_above_the_lowest_kcal_per_mol": 0.94}
{"conformer": "5", "shape": "C2-C3-C4-C5 87°; C3-C4-C5-C6 58°; C4 on C5 equatorial; C9 on C8 axial; C13 on C14 equatorial", "energy_above_the_lowest_kcal_per_mol": 1.55}

**c1cc(C[C@@H]2CC[C@@H]3CCCCC[C@H]3C2)c2cnccc2c1**

{"conformer": "1", "shape": "C2-C3-C4-C5 -104°; C3-C4-C5-C6 -178°; C4 on C5 axial; C9 on C8 equatorial; C13 on C14 equatorial", "energy_above_the_lowest_kcal_per_mol": 0.00}
{"conformer": "2", "shape": "C2-C3-C4-C5 103°; C3-C4-C5-C6 -64°; C4 on C5 axial; C9 on C8 equatorial; C13 on C14 equatorial", "energy_above_the_lowest_kcal_per_mol": 0.06}
{"conformer": "3", "shape": "C2-C3-C4-C5 103°; C3-C4-C5-C6 -63°; C4 on C5 axial; C9 on C8 equatorial; C13 on C14 equatorial", "energy_above_the_lowest_kcal_per_mol": 0.26}
{"conformer": "4", "shape": "C2-C3-C4-C5 101°; C3-C4-C5-C6 -66°; C4 on C5 axial; C9 on C8 equatorial; C13 on C14 equatorial", "energy_above_the_lowest_kcal_per_mol": 0.32}
{"conformer": "5", "shape": "C2-C3-C4-C5 76°; C3-C4-C5-C6 -169°; C4 on C5 axial; C9 on C8 equatorial; C13 on C14 equatorial", "energy_above_the_lowest_kcal_per_mol": 1.00}

**c1cc(C[C@@H]2CC[C@H]3CCCCC[C@H]3C2)c2cnccc2c1**

{"conformer": "1", "shape": "C2-C3-C4-C5 -104°; C3-C4-C5-C6 -178°; C4 on C5 equatorial; C9 on C8 equatorial; C13 on C14 axial", "energy_above_the_lowest_kcal_per_mol": 0.00}
{"conformer": "2", "shape": "C2-C3-C4-C5 -104°; C3-C4-C5-C6 -174°; C4 on C5 equatorial; C9 on C8 equatorial; C13 on C14 axial", "energy_above_the_lowest_kcal_per_mol": 2.92}
{"conformer": "3", "shape": "C2-C3-C4-C5 103°; C3-C4-C5-C6 -65°; C4 on C5 equatorial; C9 on C8 equatorial; C13 on C14 axial", "energy_above_the_lowest_kcal_per_mol": 2.96}
{"conformer": "4", "shape": "C2-C3-C4-C5 -80°; C3-C4-C5-C6 -64°; C4 on C5 equatorial; C9 on C8 equatorial; C13 on C14 axial", "energy_above_the_lowest_kcal_per_mol": 3.92}

**CO[C@@H]1[C@@H](F)C[C@@H]1C#N**

{"conformer": "1", "shape": "C1-O2-C3-C4 177°", "energy_above_the_lowest_kcal_per_mol": 0.00}
{"conformer": "2", "shape": "C1-O2-C3-C4 -73°", "energy_above_the_lowest_kcal_per_mol": 0.64}
{"conformer": "3", "shape": "C1-O2-C3-C4 -84°", "energy_above_the_lowest_kcal_per_mol": 3.34}
{"conformer": "4", "shape": "C1-O2-C3-C4 45°", "energy_above_the_lowest_kcal_per_mol": 6.19}